Spiral of single atoms of H and N, H14N14, calculated:

Start (Å):
H -1.05 -0.03 0.15
N -0.68 -1.02 0.15
H 0.16 -1.35 0.01
N 0.88 -1.13 0.15
H 1.62 -0.53 0.00
N 1.82 0.50 0.02
H 1.57 1.20 -0.00
N 0.77 1.88 0.03
H 0.02 2.30 0.12
N -0.94 2.14 -0.09
H -1.62 1.69 -0.00
N -2.39 0.99 0.09
H -2.72 0.19 0.06
N -2.78 -0.72 -0.21
H -2.44 -1.59 0.02
N -1.71 -2.31 0.00
H -1.09 -3.03 -0.05
N -0.05 -3.14 0.02
H 0.66 -3.16 -0.09
N 1.75 -2.87 -0.02
H 2.49 -2.22 0.02
N 3.13 -1.61 -0.03
H 3.45 -0.80 -0.01
N 3.60 0.10 0.05
H 3.62 1.05 -0.08
N 3.25 2.10 0.11
H 2.61 2.80 0.04
N 2.05 3.33 -0.08

Relaxed: 3 H2N2, HN2, 3 H2N, N2 (nitrogen) and HN
Energy released: 92.6 eV, ±2%

Heated to 2200 K, 1.5 ps at each temperature: 3 H2N2, H3N (ammonia), 2 H2N, 2 N2 (nitrogen) and HN

---

Star of single atoms of C and O, C10O11:

Start (Å):
C (0.05, 5.39, -0.07); O (-0.44, 3.96, 0.06); O (-0.95, 2.49, 0.09); C (-1.38, 1.13, 0.02); C (-1.83, -0.47, 0.00); C (-2.36, -2.03, 0.02); O (-2.76, -3.56, -0.05); O (-1.46, -2.89, -0.02); C (-0.18, -2.18, -0.03); C (1.08, -1.25, 0.07); O (2.33, -0.31, 0.02); C (3.64, 0.63, -0.14); O (4.84, 1.40, 0.05); O (2.38, 1.67, 0.05); O (0.74, 1.56, -0.06); C (-2.21, 1.64, -0.04); C (-3.88, 1.60, 0.05); O (-3.63, 0.53, 0.08); O (1.48, -3.08, 0.09); O (2.67, -3.95, -0.02); C (2.37, -2.05, -0.01)

Relaxed: C8O6, CO2, CO (carbon monoxide) and O2 (oxygen)
Energy released: 4998 kJ/mol, ±2%

Heated to 2200 K, 1.5 ps at each temperature: C8O5, CO2, CO, O2 and O

---

Tree of single atoms of S, S12:

Start (Å):
S (-0.00, 0.05, 0.01); S (0.05, 1.78, -0.09); S (-0.06, 3.53, 0.00); S (0.06, 5.31, 0.06); S (-0.08, 7.05, -0.09); S (-0.00, 9.00, 0.03); S (-3.85, 3.79, -0.02); S (-1.86, 3.22, -0.00); S (1.87, 3.14, 0.06); S (3.80, 3.78, -0.05); S (-2.53, 6.93, -0.04); S (2.42, 7.07, -0.09)

Relaxed: S6 and 2 S3
Energy released: 19.7 eV, ±2%

Heated to 2200 K, 1.5 ps at each temperature: 2 S3 and 3 S2